**Enthalpies of isomers, computed (gas phase, 298.15 K)**

C7H11FO (±0.19 kcal/mol)

isomer,enthalpy above the lowest of these (kcal/mol)
C=C[C@@H](F)OC/C=C/C,0.0
C=C[C@@H](F)OC/C=C\C,1.2

C10H11F3O2S (±0.7 kcal/mol)

isomer,enthalpy above the lowest of these (kcal/mol)
CS(=O)(=O)c1cccc(CCC(F)(F)F)c1,0.0
FC(F)(F)[C@@H]1CSCC[C@@H]1Oc1ccco1,18.9